One bond to hydrogen stretched or pressed, calculated positions (Å) and forces (eV/Å, ±0.009). Atoms in the order of the SMILES, hydrogens last

molecule,bond,relaxed length (Å),length (Å),"force on H, away from its neighbour (eV/Å)",energy above the relaxed shape (eV)
C[C@H]1N[C@H]1CF,C5–H14,1.090,1.307,-3.898,0.522
OC[C@H]1C=C(c2ccc(Cl)cc2)C1,C12–H22,1.082,0.995,3.887,0.154
FCc1cc(C2CCC2)n[nH]1,N11–H22,1.004,1.304,-5.794,1.183

## C[C@H]1N[C@H]1CF

atom x y z Fx Fy Fz
C1 0.158 0.315 1.654 0.002 0.013 0.024
C2 -0.804 0.189 0.511 0.035 0.041 0.009
N3 -0.667 1.156 -0.590 0.007 -0.035 0.021
C4 -0.420 -0.273 -0.842 -0.003 -0.020 -0.272
C5 0.991 -0.603 -1.205 0.471 0.096 -3.272
F6 1.264 -1.923 -0.866 -0.041 0.271 -0.159
H7 1.139 0.630 1.309 0.002 -0.002 -0.002
H8 0.260 -0.635 2.177 0.002 -0.003 -0.002
H9 -0.198 1.062 2.362 -0.003 -0.003 -0.003
H10 -1.819 -0.061 0.795 -0.009 -0.020 0.007
H11 -1.575 1.418 -0.952 0.019 -0.007 0.002
H12 -1.171 -0.820 -1.398 0.017 -0.003 0.019
H13 1.690 0.040 -0.675 0.066 -0.003 -0.214
H14 1.184 -0.478 -2.492 -0.565 -0.327 3.843

## OC[C@H]1C=C(c2ccc(Cl)cc2)C1

atom x y z Fx Fy Fz
O1 -1.057 3.294 0.502 -0.008 0.006 0.016
C2 -1.055 3.298 -0.914 -0.012 0.022 -0.035
C3 -0.696 1.949 -1.509 0.021 -0.029 0.023
C4 0.587 1.312 -1.012 0.012 0.031 -0.026
C5 -0.038 0.248 -0.469 -0.016 -0.013 0.011
C6 0.389 -0.954 0.231 0.094 -0.055 0.031
C7 1.744 -1.222 0.458 -0.010 0.025 -0.014
C8 2.141 -2.374 1.117 -0.025 -0.012 0.001
C9 1.172 -3.273 1.555 0.015 -0.020 0.012
Cl10 1.664 -4.719 2.368 0.003 0.005 0.005
C11 -0.177 -3.031 1.347 0.064 -0.009 -0.002
C12 -0.561 -1.871 0.685 3.622 -0.650 0.563
C13 -1.421 0.711 -0.887 0.025 0.000 -0.018
H14 -0.244 2.875 0.794 0.012 -0.007 0.006
H15 -0.365 4.058 -1.297 -0.004 -0.003 0.003
H16 -2.063 3.581 -1.214 0.007 -0.003 0.009
H17 -0.777 2.003 -2.597 -0.007 0.006 -0.002
H18 1.626 1.609 -1.090 -0.016 -0.010 0.010
H19 2.492 -0.523 0.111 0.012 0.006 -0.003
H20 3.185 -2.586 1.290 0.005 0.001 0.002
H21 -0.912 -3.742 1.695 0.004 0.010 -0.001
H22 -1.527 -1.689 0.530 -3.776 0.699 -0.600
H23 -1.923 0.068 -1.609 -0.009 -0.002 -0.004
H24 -2.098 0.960 -0.072 -0.012 0.004 0.013

## FCc1cc(C2CCC2)n[nH]1

atom x y z Fx Fy Fz
F1 -0.110 -1.671 4.309 -0.002 -0.007 0.001
C2 -0.505 -2.244 3.103 0.016 0.014 -0.004
C3 -0.358 -1.273 1.993 -0.103 -0.057 0.295
C4 0.353 -1.334 0.815 0.006 0.074 -0.093
C5 0.077 -0.119 0.150 0.064 -0.136 0.054
C6 0.556 0.337 -1.180 -0.032 0.050 -0.024
C7 1.029 1.801 -1.356 0.040 -0.018 -0.007
C8 0.393 1.792 -2.762 0.006 0.000 0.007
C9 -0.485 0.612 -2.297 0.021 -0.032 -0.029
N10 -0.741 0.642 0.875 -0.208 0.116 0.290
N11 -1.003 -0.085 1.974 -2.969 2.324 3.667
H12 -1.540 -2.562 3.230 0.003 0.011 0.000
H13 0.121 -3.114 2.917 -0.012 0.004 0.002
H14 0.980 -2.142 0.480 0.001 -0.010 0.008
H15 1.320 -0.350 -1.546 0.003 -0.013 0.005
H16 2.095 2.000 -1.268 -0.018 -0.001 0.004
H17 0.478 2.448 -0.676 -0.007 0.005 0.000
H18 1.111 1.475 -3.518 -0.008 0.005 0.010
H19 -0.107 2.695 -3.101 -0.004 0.007 -0.005
H20 -0.697 -0.191 -3.002 0.002 0.017 0.015
H21 -1.412 0.965 -1.851 -0.018 0.002 0.006
H22 -1.719 0.441 2.929 3.217 -2.359 -4.202